## Reaction thermochemistry, computed (isolated molecules, 298.15 K, ±0.6 kcal/mol)

reaction: type; heat of reaction (kcal/mol); Gibbs energy of reaction (kcal/mol)
- Nc1ccnc(Br)c1 + ClCl (chlorine) = Nc1cc(Br)ncc1Cl + Cl (hydrogen chloride): chlorination of the aromatic ring; -29.2; -28.6